Calculated positions (Å), displacements from the relaxed shape (Å), forces (eV/Å, ±0.009) and work on the way back, half of force times distance (eV), a distorted molecule. Atoms in the order of the SMILES, hydrogens last

CS(=O)(=O)c1cc(CF)[nH]n1:

atom x y z dx dy dz Fx Fy Fz work
C1 0.687 2.285 1.938 -0.020 -0.043 0.031 4.022 2.695 -3.353 0.150
S2 1.696 0.939 1.163 0.050 -0.110 0.021 -5.247 10.015 -8.863 0.775
O3 2.281 0.347 2.170 0.014 0.069 -0.003 5.587 -6.272 8.649 0.190
O4 2.431 1.562 0.057 -0.005 -0.048 -0.029 -0.586 -1.349 1.401 -0.014
C5 0.467 0.064 0.383 0.052 -0.010 0.029 -3.487 -3.127 -2.719 0.114
C6 0.461 -0.431 -1.029 0.009 -0.025 -0.062 0.645 1.298 3.657 0.127
C7 -0.653 -1.170 -1.088 0.052 -0.026 -0.009 -2.461 0.247 0.701 0.070
C8 -1.165 -1.906 -2.192 0.096 0.059 -0.005 -3.491 -0.454 -1.794 0.176
F9 -2.701 -2.029 -2.101 -0.055 -0.056 -0.004 2.571 0.931 -0.137 0.096
N10 -1.422 -1.090 0.075 -0.089 -0.032 -0.043 8.224 3.283 -0.876 0.400
N11 -0.700 -0.316 0.959 -0.025 -0.007 -0.051 0.443 -0.001 0.440 0.017
H12 0.035 1.892 2.566 0.032 0.021 -0.029 -2.747 -1.817 3.021 0.107
H13 1.447 2.977 2.427 0.019 0.035 -0.013 -0.828 -1.153 -0.299 0.026
H14 0.170 2.943 1.211 -0.029 0.039 0.073 0.334 -0.813 0.075 0.018
H15 1.208 -0.141 -1.715 -0.005 0.089 -0.011 0.430 -0.231 -0.806 0.007
H16 -0.991 -2.935 -2.127 -0.063 0.065 -0.001 0.891 -1.417 -0.235 0.074
H17 -0.907 -1.457 -3.166 0.069 0.092 -0.014 -0.318 -0.400 0.450 0.033
H18 -2.276 -1.348 0.341 -0.036 0.074 -0.006 -3.978 -1.436 0.687 -0.016

Sum of the work: 2.351 eV. Energy above the relaxed shape: 2.347 eV